Tautomers (computed, isolated molecules, 298.15 K, machine-learned potential, ±0.5 kcal/mol)

| tautomer A | tautomer B | ΔH (A to B) (kcal/mol) | ΔG (A to B) (kcal/mol) |
| --- | --- | --- | --- |
| C=C(O)OC(O)=CC1CO1 | CC(=O)OC(=O)CC1CO1 | -39.2 | -39.6 |
| C=C(O)OC(=O)CC1CO1 | CC(=O)OC(=O)CC1CO1 | -18.8 | -19.1 |
| CC(=O)OC(O)=CC1CO1 | CC(=O)OC(=O)CC1CO1 | -14.1 | -14.1 |
| C=C(O)OC(O)=CCCO | CC(=O)OC(=O)CCCO | -42.0 | -42.9 |
| CC(=O)OC(O)=CCCO | CC(=O)OC(=O)CCCO | -18.1 | -17.9 |
| C=C(O)OC(=O)CCCO | CC(=O)OC(=O)CCCO | -19.8 | -20.3 |
| CC(=O)OC(O)=CCN | CC(=O)OC(=O)CCN | -14.2 | -14.5 |
| C=C(O)OC(=O)CCN | CC(=O)OC(=O)CCN | -19.2 | -19.3 |
| C=C(O)OC(O)=CCN | CC(=O)OC(=O)CCN | -37.9 | -39.3 |
| C=C(O)OC(=O)CCc1ccccc1 | CC(=O)OC(=O)CCc1ccccc1 | -18.3 | -18.7 |
| CC(=O)OC(O)=CCc1ccccc1 | CC(=O)OC(=O)CCc1ccccc1 | -16.8 | -16.2 |
| C=C(O)OC(O)=CCc1ccccc1 | CC(=O)OC(=O)CCc1ccccc1 | -43.6 | -43.5 |
| C=C(O)OC(O)=CCl | CC(=O)OC(=O)CCl | -40.7 | -41.0 |
| C=C(O)OC(=O)CCl | CC(=O)OC(=O)CCl | -19.7 | -20.3 |
| CC(=O)OC(O)=CCl | CC(=O)OC(=O)CCl | -16.8 | -16.8 |
| C=C(O)OC(O)=CN | CC(=O)OC(=O)CN | -40.0 | -41.1 |
| CC(=O)OC(O)C=N | CC(=O)OC(=O)CN | -10.7 | -11.4 |
| C=C(O)OC(=O)CN | CC(=O)OC(=O)CN | -17.6 | -18.5 |
| CC(=O)OC(O)=CN | CC(=O)OC(=O)CN | -13.8 | -14.4 |
| C=C(O)OC(O)=CP(C)C | CC(=O)OC(=O)CP(C)C | -40.9 | -40.7 |
| C=C(O)OC(=O)CP(C)C | CC(=O)OC(=O)CP(C)C | -18.0 | -18.8 |
| CC(=O)OC(O)=CP(C)C | CC(=O)OC(=O)CP(C)C | -17.1 | -16.8 |
| CC(=O)OC(O)C=S | CC(=O)OC(=O)CS | -17.4 | -17.5 |
| C=C(O)OC(O)C=S | CC(=O)OC(=O)CS | -42.8 | -43.8 |
| C=C(O)OC(=O)CS | CC(=O)OC(=O)CS | -18.9 | -19.6 |
| CC(=O)OC(O)=CS | CC(=O)OC(=O)CS | -14.6 | -14.6 |
| C=C(O)OC(O)=CS(C)=O | CC(=O)OC(=O)CS(C)=O | -36.5 | -36.7 |
| C=C(O)OC(=O)CS(C)=O | CC(=O)OC(=O)CS(C)=O | -18.1 | -19.0 |
| CC(=O)OC(O)=CS(C)=O | CC(=O)OC(=O)CS(C)=O | -11.6 | -11.2 |
| C=C(O)OC(O)=Cc1ccc(C#N)cc1 | CC(=O)OC(=O)Cc1ccc(C#N)cc1 | -39.1 | -39.8 |
| CC(=O)OC(O)=Cc1ccc(C#N)cc1 | CC(=O)OC(=O)Cc1ccc(C#N)cc1 | -12.6 | -12.8 |
| C=C(O)OC(=O)Cc1ccc(C#N)cc1 | CC(=O)OC(=O)Cc1ccc(C#N)cc1 | -19.0 | -19.8 |
| CC(=O)OC(O)=Cc1ccc(Cl)cc1 | CC(=O)OC(=O)Cc1ccc(Cl)cc1 | -13.6 | -13.7 |
| C=C(O)OC(O)=Cc1ccc(Cl)cc1 | CC(=O)OC(=O)Cc1ccc(Cl)cc1 | -40.0 | -40.6 |
| C=C(O)OC(=O)Cc1ccc(Cl)cc1 | CC(=O)OC(=O)Cc1ccc(Cl)cc1 | -19.0 | -19.8 |
| C=C(O)OC(=O)Cc1ccc(F)cc1 | CC(=O)OC(=O)Cc1ccc(F)cc1 | -19.0 | -19.8 |
| CC(=O)OC(O)=Cc1ccc(F)cc1 | CC(=O)OC(=O)Cc1ccc(F)cc1 | -13.8 | -14.0 |
| C=C(O)OC(O)=Cc1ccc(F)cc1 | CC(=O)OC(=O)Cc1ccc(F)cc1 | -40.2 | -40.8 |